Tautomeric equilibria (computed, isolated molecules, 298.15 K, ±0.02 eV)

{"tautomer_a": "CCCNC(O)=NCF", "tautomer_b": "CCCNC(=O)NCF", "delta_h_a_to_b_ev": -0.643, "delta_g_a_to_b_ev": -0.643}
{"tautomer_a": "CCCN=C(O)NCF", "tautomer_b": "CCCNC(=O)NCF", "delta_h_a_to_b_ev": -0.741, "delta_g_a_to_b_ev": -0.756}
{"tautomer_a": "CCCNC(O)=NCN", "tautomer_b": "CCCNC(=O)NCN", "delta_h_a_to_b_ev": -0.581, "delta_g_a_to_b_ev": -0.591}
{"tautomer_a": "CCCN=C(O)NCN", "tautomer_b": "CCCNC(=O)NCN", "delta_h_a_to_b_ev": -0.722, "delta_g_a_to_b_ev": -0.746}
{"tautomer_a": "CCCN=C(O)NCN(C)C", "tautomer_b": "CCCNC(=O)NCN(C)C", "delta_h_a_to_b_ev": -0.736, "delta_g_a_to_b_ev": -0.748}
{"tautomer_a": "CCCNC(O)=NCN(C)C", "tautomer_b": "CCCNC(=O)NCN(C)C", "delta_h_a_to_b_ev": -0.558, "delta_g_a_to_b_ev": -0.561}
{"tautomer_a": "C=C(O)OCNC(=O)NCCC", "tautomer_b": "CCCNC(=O)NCOC(C)=O", "delta_h_a_to_b_ev": -1.157, "delta_g_a_to_b_ev": -1.184}
{"tautomer_a": "C=C(O)OCNC(O)=NCCC", "tautomer_b": "CCCNC(=O)NCOC(C)=O", "delta_h_a_to_b_ev": -1.886, "delta_g_a_to_b_ev": -1.925}
{"tautomer_a": "CCCN=C(O)NCOC(C)=O", "tautomer_b": "CCCNC(=O)NCOC(C)=O", "delta_h_a_to_b_ev": -0.697, "delta_g_a_to_b_ev": -0.708}
{"tautomer_a": "C=C(O)OCN=C(O)NCCC", "tautomer_b": "CCCNC(=O)NCOC(C)=O", "delta_h_a_to_b_ev": -1.850, "delta_g_a_to_b_ev": -1.905}
{"tautomer_a": "CCCNC(O)=NCSC", "tautomer_b": "CCCNC(=O)NCSC", "delta_h_a_to_b_ev": -0.606, "delta_g_a_to_b_ev": -0.633}
{"tautomer_a": "CCCN=C(O)NCSC", "tautomer_b": "CCCNC(=O)NCSC", "delta_h_a_to_b_ev": -0.743, "delta_g_a_to_b_ev": -0.767}
{"tautomer_a": "CCCNC(=O)NC=[N+]([O-])O", "tautomer_b": "CCCNC(=O)NC[N+](=O)[O-]", "delta_h_a_to_b_ev": -0.510, "delta_g_a_to_b_ev": -0.489}
{"tautomer_a": "CCCN=C(O)NC=[N+]([O-])O", "tautomer_b": "CCCNC(=O)NC[N+](=O)[O-]", "delta_h_a_to_b_ev": -1.229, "delta_g_a_to_b_ev": -1.210}
{"tautomer_a": "CCCNC(O)=NC[N+](=O)[O-]", "tautomer_b": "CCCNC(=O)NC[N+](=O)[O-]", "delta_h_a_to_b_ev": -0.594, "delta_g_a_to_b_ev": -0.627}
{"tautomer_a": "CCCN=C(O)NC[N+](=O)[O-]", "tautomer_b": "CCCNC(=O)NC[N+](=O)[O-]", "delta_h_a_to_b_ev": -0.702, "delta_g_a_to_b_ev": -0.719}